# Heats of reaction, computed (isolated molecules, 298.15 K, ±0.04 eV)

reaction                                                                                                   type                                             reaction enthalpy (eV)  Gibbs energy of reaction (eV)
CC(C)(C)c1cccc(S(=O)(=O)NCCl)c1 + O[N+](=O)[O-] → CC(C)(C)c1ccc([N+](=O)[O-])c(S(=O)(=O)NCCl)c1 + O        nitration of the aromatic ring with nitric acid  -0.926                  -0.863
CC(C)(C)c1cccc(S(=O)(=O)NCF)c1 + C → CC + CC(C)c1cccc(S(=O)(=O)NCF)c1                                      exchange of groups with methane                  0.170                   0.095
CC(C)(C)c1cccc(S(=O)(=O)NCO)c1 + C → CC(C)C + Cc1cccc(S(=O)(=O)NCO)c1                                      exchange of groups with methane                  0.152                   0.014
CC(C)CNS(=O)(=O)c1cccc(Br)c1 + O[N+](=O)[O-] → CC(C)CNS(=O)(=O)c1cccc(Br)c1[N+](=O)[O-] + O                nitration of the aromatic ring with nitric acid  -0.913                  -0.830
CC(C)CNS(=O)(=O)c1cccc(C#N)c1 + O → CC(C)CNS(=O)(=O)c1cccc(C(N)=O)c1                                       addition of water to the C≡N bond                -0.837                  -0.339
CC(C)CNS(=O)(=O)c1cccc(C(=O)O)c1 + CO → COC(=O)c1cccc(S(=O)(=O)NCC(C)C)c1 + O                              esterification with methanol                     -0.226                  -0.171
CC(C)CNS(=O)(=O)c1cccc(C(C)(C)C)c1 + O[N+](=O)[O-] → CC(C)CNS(=O)(=O)c1cc([N+](=O)[O-])cc(C(C)(C)C)c1 + O  nitration of the aromatic ring with nitric acid  -1.268                  -1.196
CC(C)CNS(=O)(=O)c1cccc(C(N)=O)c1 + C → Cc1cccc(S(=O)(=O)NCC(C)C)c1 + NC=O                                  exchange of groups with methane                  0.344                   0.197